Enthalpies of isomers, computed (isolated molecules, 298.15 K)

C4H7NO3 (±0.008 eV):

isomer                relative enthalpy (eV)
COC/C=C\[N+](=O)[O-]  0.067
COC/C=C/[N+](=O)[O-]  0.000

C6H8BBrO2 (±0.009 eV):

isomer                        relative enthalpy (eV)
OB(O)[C@H]1C=C[C@H](Br)C=C1   0.119
OB(O)[C@H]1C=C[C@@H](Br)C=C1  0.000

C12H17N3O4S2 (±0.013 eV):

isomer                                         relative enthalpy (eV)
CCO[C@@]1(C(=O)Nc2ccncc2)CSC[C@H]1S(N)(=O)=O   0.003
CCO[C@@]1(C(=O)Nc2ccncc2)CSC[C@@H]1S(N)(=O)=O  0.000

C12H15F2N3O5S (±0.014 eV):

isomer                                               relative enthalpy (eV)
O=C(OCC(F)F)N1CC[C@@H](COc2cnns2)[C@H]2OCO[C@@H]21   0.478
O=C(OCC(F)F)N1CC[C@@H](COc2cnns2)[C@@H]2OCO[C@H]21   0.442
O=C(OCC(F)F)N1CC[C@@H](COc2cnns2)[C@H]2OCO[C@H]21    0.007
O=C(OCC(F)F)N1CC[C@@H](COc2cnns2)[C@@H]2OCO[C@@H]21  0.000

C12H13N3O2 (±0.012 eV):

isomer                          relative enthalpy (eV)
CN(C)/C=N\OC(=O)Cc1ccc(C#N)cc1  0.142
CN(C)/C=N/OC(=O)Cc1ccc(C#N)cc1  0.000

C10H18O2 (±0.01 eV):

isomer                      relative enthalpy (eV)
C1COC[C@@H]2CCOCC[C@H]2C1   0.006
C1COC[C@@H]2CCOCC[C@@H]2C1  0.000

C7H14O2Si (±0.009 eV):

isomer                   relative enthalpy (eV)
C[Si](C)(C)C(=O)/C=C\CO  0.019
C[Si](C)(C)C(=O)/C=C/CO  0.000

C13H27NOSi (±0.03 eV):

isomer                                             relative enthalpy (eV)
CO[C@@]1([Si](C)(C)C)C[C@@H]2CC[C@@H]2[C@H]1N(C)C  1.554
C[C@@H]1CCN[C@@H]2[C@H](CCO[C@H]2[Si](C)(C)C)C1    0.000